## Bond dissociation enthalpies, computed (gas phase, 298.15 K, some bonds left out, machine-learned potential, ±0.5 kcal/mol)

### C#Cc1cscc1F

| bond | radicals formed | bond dissociation enthalpy (kcal/mol) |
| --- | --- | --- |
| C-C | [C]#C + Fc1[c]csc1 | 143.0 |
| C-F | C#Cc1[c]csc1 + fluorine atom, [F] | 125.5 |
| C-H | [C]#Cc1cscc1F + hydrogen atom, [H] | 130.6 |
| C-H | C#Cc1[c]scc1F + hydrogen atom, [H] | 119.0 |
| C-H | C#Cc1cs[c]c1F + hydrogen atom, [H] | 120.4 |

### C#Cc1cscc1O

| bond | radicals formed | bond dissociation enthalpy (kcal/mol) |
| --- | --- | --- |
| C-C | [C]#C + Oc1[c]csc1 | 144.8 |
| C-O | C#Cc1[c]csc1 + hydroxyl radical, [OH] | 114.0 |
| C-H | [C]#Cc1cscc1O + hydrogen atom, [H] | 127.2 |
| C-H | C#Cc1[c]scc1O + hydrogen atom, [H] | 118.7 |
| C-H | C#Cc1cs[c]c1O + hydrogen atom, [H] | 120.0 |
| O-H | C#Cc1cscc1[O] + hydrogen atom, [H] | 85.2 |

### C#Cc1cscc1OC

| bond | radicals formed | bond dissociation enthalpy (kcal/mol) |
| --- | --- | --- |
| C-C | [C]#C + COc1[c]csc1 | 143.2 |
| C-O | C#Cc1[c]csc1 + methoxy radical, C[O] | 103.4 |
| C-O | C#Cc1cscc1[O] + methyl radical, [CH3] | 61.8 |
| C-H | [C]#Cc1cscc1OC + hydrogen atom, [H] | 129.1 |
| C-H | C#Cc1[c]scc1OC + hydrogen atom, [H] | 118.7 |
| C-H | C#Cc1cs[c]c1OC + hydrogen atom, [H] | 118.7 |
| C-H | C#Cc1cscc1O[CH2] + hydrogen atom, [H] | 98.3 |

### C#Cc1cscc1SC

| bond | radicals formed | bond dissociation enthalpy (kcal/mol) |
| --- | --- | --- |
| C-C | [C]#C + CSc1[c]csc1 | 143.2 |
| C-S | C#Cc1[c]csc1 + C[S] | 89.9 |
| C-S | C#Cc1cscc1[S] + methyl radical, [CH3] | 66.5 |
| C-H | [C]#Cc1cscc1SC + hydrogen atom, [H] | 129.2 |
| C-H | C#Cc1[c]scc1SC + hydrogen atom, [H] | 118.1 |
| C-H | C#Cc1cs[c]c1SC + hydrogen atom, [H] | 118.7 |
| C-H | C#Cc1cscc1S[CH2] + hydrogen atom, [H] | 95.2 |

### C=Cc1cscc1-c1ccccc1

| bond | radicals formed | bond dissociation enthalpy (kcal/mol) |
| --- | --- | --- |
| C-C | vinyl radical, [CH]=C + [c]1cscc1-c1ccccc1 | 117.6 |
| C-C | C=Cc1[c]csc1 + phenyl radical, [c]1ccccc1 | 119.2 |
| C-H | [CH]=Cc1cscc1-c1ccccc1 + hydrogen atom, [H] | 111.7 |
| C-H | C=[C]c1cscc1-c1ccccc1 + hydrogen atom, [H] | 103.5 |
| C-H | C=Cc1[c]scc1-c1ccccc1 + hydrogen atom, [H] | 117.6 |
| C-H | C=Cc1cs[c]c1-c1ccccc1 + hydrogen atom, [H] | 117.9 |
| C-H | C=Cc1cscc1-c1[c]cccc1 + hydrogen atom, [H] | 112.7 |
| C-H | C=Cc1cscc1-c1c[c]ccc1 + hydrogen atom, [H] | 112.6 |
| C-H | C=Cc1cscc1-c1cc[c]cc1 + hydrogen atom, [H] | 112.9 |

### C=Cc1cscc1Br

| bond | radicals formed | bond dissociation enthalpy (kcal/mol) |
| --- | --- | --- |
| C-C | vinyl radical, [CH]=C + Brc1[c]csc1 | 119.9 |
| C-Br | C=Cc1[c]csc1 + bromine atom, [Br] | 82.4 |
| C-H | [CH]=Cc1cscc1Br + hydrogen atom, [H] | 111.1 |
| C-H | C=[C]c1cscc1Br + hydrogen atom, [H] | 104.0 |
| C-H | C=Cc1[c]scc1Br + hydrogen atom, [H] | 117.5 |

### C=Cc1cscc1C(=O)OC

| bond | radicals formed | bond dissociation enthalpy (kcal/mol) |
| --- | --- | --- |
| C-C | vinyl radical, [CH]=C + COC(=O)c1[c]csc1 | 118.6 |
| C-C | C=Cc1[c]csc1 + CO[C]=O | 108.5 |
| C-O | C=Cc1cscc1[C]=O + methoxy radical, C[O] | 99.7 |
| C-O | C=Cc1cscc1C([O])=O + methyl radical, [CH3] | 87.8 |
| C-H | [CH]=Cc1cscc1C(=O)OC + hydrogen atom, [H] | 110.9 |
| C-H | C=[C]c1cscc1C(=O)OC + hydrogen atom, [H] | 104.6 |
| C-H | C=Cc1[c]scc1C(=O)OC + hydrogen atom, [H] | 118.0 |
| C-H | C=Cc1cs[c]c1C(=O)OC + hydrogen atom, [H] | 118.6 |
| C-H | [CH2]OC(=O)c1cscc1C=C + hydrogen atom, [H] | 99.1 |

### C=Cc1cscc1C(C)C

| bond | radicals formed | bond dissociation enthalpy (kcal/mol) |
| --- | --- | --- |
| C-C | vinyl radical, [CH]=C + CC(C)c1[c]csc1 | 117.6 |
| C-C | C=Cc1[c]csc1 + isopropyl radical, C[CH]C | 102.4 |
| C-C | C=Cc1cscc1[CH]C + methyl radical, [CH3] | 76.9 |
| C-H | [CH]=Cc1cscc1C(C)C + hydrogen atom, [H] | 112.2 |
| C-H | C=[C]c1cscc1C(C)C + hydrogen atom, [H] | 102.4 |
| C-H | C=Cc1[c]scc1C(C)C + hydrogen atom, [H] | 117.4 |
| C-H | C=Cc1cs[c]c1C(C)C + hydrogen atom, [H] | 117.2 |
| C-H | C=Cc1cscc1[C](C)C + hydrogen atom, [H] | 89.1 |
| C-H | [CH2]C(C)c1cscc1C=C + hydrogen atom, [H] | 102.2 |